## Computed conformers (gas phase, atoms numbered as in the SMILES, hydrogens last, machine-learned potential, ±0.1 kcal/mol)

### O=C[C@H]1CCC[C@@H]1Oc1ccc2nnccc2c1

conformer: shape, energy above the lowest (kcal/mol)
- 1: O1-C2-C3-C4 -124°; C6-C7-O8-C9 168°; C7-O8-C9-C10 177°, 0.00
- 2: O1-C2-C3-C4 -119°; C6-C7-O8-C9 80°; C7-O8-C9-C10 -180°, 1.07
- 3: O1-C2-C3-C4 143°; C6-C7-O8-C9 171°; C7-O8-C9-C10 -176°, 1.16
- 4: O1-C2-C3-C4 -1°; C6-C7-O8-C9 78°; C7-O8-C9-C10 -178°, 1.42
- 5: O1-C2-C3-C4 -136°; C6-C7-O8-C9 174°; C7-O8-C9-C10 -7°, 1.86

### CP(C)[C@]1(C(N)=O)C[C@](S)(C(F)(F)F)N(C(N)=O)[C@H]1O

- 1: C1-P2-C4-C5 51°; P2-C4-C5-N6 85°; C4-C5-N6-H27 17°; C8-C9-S10-H31 39°; C8-C9-C11-F12 -72°; hydrogen bond N6-H···O20 1.89 Å; hydrogen bond O20-H···O18 1.78 Å, 0.00
- 2: C1-P2-C4-C5 163°; P2-C4-C5-N6 52°; C4-C5-N6-H27 24°; C8-C9-S10-H31 44°; C8-C9-C11-F12 -70°; hydrogen bond N6-H···O20 2.11 Å; hydrogen bond O20-H···O18 1.85 Å, 1.89
- 3: C1-P2-C4-C5 -38°; P2-C4-C5-N6 -83°; C4-C5-N6-H27 -173°; C8-C9-S10-H31 168°; C8-C9-C11-F12 168°; hydrogen bond N17-H···O20 1.93 Å; hydrogen bond O20-H···O7 1.69 Å, 2.08
- 4: C1-P2-C4-C5 -43°; P2-C4-C5-N6 101°; C4-C5-N6-H27 -179°; C8-C9-S10-H31 -72°; C8-C9-C11-F12 -67°; hydrogen bond N6-H···O20 1.88 Å; hydrogen bond O20-H···O18 1.82 Å, 2.26

### CP(C)[C@]1(C(N)=O)C[C@](S)(C(F)(F)F)N(C(N)=O)[C@@H]1O

- 1: C1-P2-C4-C5 47°; P2-C4-C5-N6 -99°; C4-C5-N6-H27 -174°; C8-C9-S10-H31 163°; C8-C9-C11-F12 -63°; hydrogen bond N17-H···O20 2.27 Å, 0.00
- 2: C1-P2-C4-C5 175°; P2-C4-C5-N6 -42°; C4-C5-N6-H27 16°; C8-C9-S10-H31 71°; C8-C9-C11-F12 171°; hydrogen bond O20-H···O18 2.13 Å, 0.99
- 3: C1-P2-C4-C5 -78°; P2-C4-C5-N6 -52°; C4-C5-N6-H27 22°; C8-C9-S10-H31 -85°; C8-C9-C11-F12 -67°; hydrogen bond O20-H···O18 2.17 Å, 2.36
- 4: C1-P2-C4-C5 -76°; P2-C4-C5-N6 -60°; C4-C5-N6-H27 18°; C8-C9-S10-H31 174°; C8-C9-C11-F12 50°; hydrogen bond N17-H···O7 2.15 Å, 2.65
- 5: C1-P2-C4-C5 -68°; P2-C4-C5-N6 87°; C4-C5-N6-H27 177°; C8-C9-S10-H31 -70°; C8-C9-C11-F12 -64°; hydrogen bond O20-H···O18 2.22 Å, 3.01

### CP(C)[C@]1(C(N)=O)C[C@@](S)(C(F)(F)F)N(C(N)=O)[C@@H]1O

- 1: C1-P2-C4-C5 59°; P2-C4-C5-N6 91°; C4-C5-N6-H27 -176°; C8-C9-S10-H31 -63°; C8-C9-C11-F12 70°; hydrogen bond N6-H···O20 2.19 Å; hydrogen bond O20-H···O18 1.82 Å, 0.00
- 2: C1-P2-C4-C5 -37°; P2-C4-C5-N6 93°; C4-C5-N6-H27 -173°; C8-C9-S10-H31 93°; C8-C9-C11-F12 -171°; hydrogen bond N6-H···O20 2.19 Å; hydrogen bond O20-H···O18 1.84 Å, 1.62
- 3: C1-P2-C4-C5 70°; P2-C4-C5-N6 68°; C4-C5-N6-H27 -174°; C8-C9-S10-H31 153°; C8-C9-C11-F12 177°; hydrogen bond O20-H···O18 1.95 Å, 4.58
- 4: C1-P2-C4-C5 156°; P2-C4-C5-N6 66°; C4-C5-N6-H27 -16°; C8-C9-S10-H31 -54°; C8-C9-C11-F12 -45°; hydrogen bond O20-H···O18 2.06 Å, 4.71
- 5: C1-P2-C4-C5 -177°; P2-C4-C5-N6 -63°; C4-C5-N6-H27 172°; C8-C9-S10-H31 -175°; C8-C9-C11-F12 -56°, 6.04

### N[C@H]1C(=O)OC[C@H]1c1ccco1

- 1: H13-N1-C2-C3 56°; C6-C7-C8-C9 -124°, 0.00
- 2: H13-N1-C2-C3 55°; C6-C7-C8-C9 34°, 0.04
- 3: H13-N1-C2-C3 -177°; C6-C7-C8-C9 37°, 0.37
- 4: H13-N1-C2-C3 28°; C6-C7-C8-C9 -126°, 1.37
- 5: H13-N1-C2-C3 62°; C6-C7-C8-C9 173°, 1.83

### N#C[C@H]1CCC=C[C@@H]1c1ccco1

- 1: C7-C8-C9-C10 -17°, 0.00
- 2: C7-C8-C9-C10 121°, 0.84
- 3: C7-C8-C9-C10 123°, 1.36
- 4: C7-C8-C9-C10 -29°, 1.65